Enthalpies of homolysis (calculated, gas phase, 298.15 K, machine-learned potential, ±0.4 kcal/mol):

CC(CN)=NO:

bond: radicals formed, enthalpy of homolysis (kcal/mol)
N-O: CC(=[N])CN + hydroxyl radical ([OH]), 62.0
C-N: [CH2]C(C)=NO + amino radical ([NH2]), 72.5
C-H: CC([CH]N)=NO + hydrogen atom ([H]), 77.4
O-H: CC(CN)=N[O] + hydrogen atom ([H]), 85.2
C-C: C[C]=NO + [CH2]N, 89.1
C-H: [CH2]C(CN)=NO + hydrogen atom ([H]), 89.6
C-C: methyl radical ([CH3]) + NC[C]=NO, 97.3
N-H: CC(C[NH])=NO + hydrogen atom ([H]), 100.5

CC(CO)=NO:

N-O: CC(=[N])CO + hydroxyl radical ([OH]), 63.7
C-H: CC([CH]O)=NO + hydrogen atom ([H]), 79.5
C-O: [CH2]C(C)=NO + hydroxyl radical ([OH]), 81.4
O-H: CC(CO)=N[O] + hydrogen atom ([H]), 86.5
C-H: [CH2]C(CO)=NO + hydrogen atom ([H]), 90.4
C-C: C[C]=NO + [CH2]O, 93.8
C-C: methyl radical ([CH3]) + OC[C]=NO, 99.7
O-H: CC(C[O])=NO + hydrogen atom ([H]), 106.9

CC(CP(C)C)=NO:

C-P: [CH2]C(C)=NO + C[P]C, 61.0
N-O: CC(=[N])CP(C)C + hydroxyl radical ([OH]), 62.2
C-P: C[P]CC(C)=NO + methyl radical ([CH3]), 74.1
O-H: CC(CP(C)C)=N[O] + hydrogen atom ([H]), 85.1
C-H: CC([CH]P(C)C)=NO + hydrogen atom ([H]), 86.9
C-H: [CH2]C(CP(C)C)=NO + hydrogen atom ([H]), 90.3
C-C: C[C]=NO + [CH2]P(C)C, 92.5
C-C: methyl radical ([CH3]) + CP(C)C[C]=NO, 97.3
C-H: [CH2]P(C)CC(C)=NO + hydrogen atom ([H]), 97.6

CC(Cl)=NO:

N-O: CC(=[N])Cl + hydroxyl radical ([OH]), 62.8
O-H: CC(Cl)=N[O] + hydrogen atom ([H]), 87.3
C-Cl: C[C]=NO + chlorine atom ([Cl]), 90.2
C-H: [CH2]C(Cl)=NO + hydrogen atom ([H]), 91.0
C-C: methyl radical ([CH3]) + ON=[C]Cl, 101.8